## Reaction enthalpies from bond strengths, calculated (gas phase, 298.15 K, bond dissociation enthalpies in kcal/mol, ±0.5 kcal/mol)

CS(=O)C(Cl)Cl + OO → CS(=O)C(O)(Cl)Cl + O
Broken: C-H in CS(=O)C(Cl)Cl 94.5, O-O in OO 50.1
Formed: C-O in CS(=O)C(O)(Cl)Cl 96.3, H-O in O 118.6
ΔH = 144.6 - 214.9 = -70.3 kcal/mol